## Computed geometry (gas phase, Å, at the energy minimum)

41
C11H20N6O4
N 0.6344 -1.4012 0.6859
C -0.5515 -0.5994 0.1397
H -4.4641 -0.7883 1.9258
O 1.0760 -1.1050 1.7839
H -3.2313 0.1142 2.8219
H -2.4523 -2.5074 -0.4722
C 1.3280 2.5605 -2.9625
H 4.0829 2.4540 0.0991
H -4.3532 0.9781 1.7671
H -3.4093 -3.7913 1.2545
C 3.8304 1.4273 0.3662
N 2.4179 1.2124 0.2598
O -3.2251 -2.8662 1.4233
H -4.1368 -0.9676 -0.6291
H 3.2881 2.3092 -2.1026
C -3.5080 -0.0771 -0.5108
H -1.2229 1.2110 0.4976
H -4.1431 0.8020 -0.5999
H 5.1680 -1.2746 -0.8593
C 2.2252 2.1748 -1.9718
H -1.2877 -3.1065 0.7130
O 1.0540 -2.3075 -0.0183
N 0.0088 2.4059 -2.9021
C -3.7775 0.0605 1.8820
H 1.8983 0.8568 1.0458
C 1.6951 1.6010 -0.8249
H -1.5099 -1.0062 2.0062
H 4.1053 1.2437 1.4079
H 3.4984 -1.1350 -0.2707
N -2.8325 -0.0283 0.7767
H 4.8568 -0.9209 0.8558
O 4.5897 0.6254 -0.4982
H -0.6005 -0.9306 -0.8992
C 0.2927 1.4232 -0.8336
N -0.4959 1.8075 -1.8171
C -1.7947 -1.0293 0.9526
H 1.6863 3.0232 -3.8718
C -2.1595 -2.4607 0.5807
C 4.5144 -0.7511 -0.1690
H -2.7805 -0.0335 -1.3212
N -0.3146 0.7966 0.2891

Structure: COCNc1ccnnc1N[C@H]([C@H](CO)N(C)C)[N+](=O)[O-]

35
C15H19N
C -1.8224 -0.4674 -0.9802
C -0.3994 -2.2396 -0.2213
H 2.6443 -0.1593 1.9710
C 1.4603 1.0187 0.5825
H 2.0050 -1.0849 0.6061
H -0.0304 -3.8255 -1.6231
H -1.1916 2.0905 0.2605
C -1.9111 0.6713 1.7679
H 3.3650 0.0094 0.3672
H 0.1989 -2.6945 0.5570
H -2.8872 0.5656 1.2992
H 2.1422 1.3118 -1.4355
H 0.8722 0.1002 -1.3128
C -0.5250 -2.8821 -1.4430
H 1.4373 3.1845 0.7792
C -0.9990 1.8238 1.2993
H 2.3200 2.3572 2.0672
C -0.8183 -0.3485 1.3585
C 2.4236 -0.1230 0.9026
C 0.1956 0.8565 1.4281
C -1.0270 -1.0160 0.0294
H -0.9779 2.7318 1.8978
H -2.3377 0.4680 -0.8176
C -1.3034 -2.3053 -2.4476
H 0.5202 0.8830 2.4736
H -2.0392 0.6819 2.8484
H 0.4740 1.8162 -1.1930
C -1.9587 -1.0970 -2.2085
C 1.2114 1.0586 -0.9254
N -1.5534 -3.4921 -4.7384
H -2.5700 -0.6591 -2.9840
C 2.0998 2.3458 0.9985
H -0.6096 -1.1248 2.0942
C -1.4420 -2.9607 -3.7152
H 3.0335 2.5050 0.4576

Structure: CC(C)(C)[C@H]1CC[C@H]1c1ccc(C#N)cc1

44
C16H26NP
C 3.2186 -0.6303 0.0826
H 2.7565 1.3595 -0.7331
H -3.0602 -0.6357 1.0142
C 1.3176 -0.1654 -1.3016
H -0.9260 -1.3007 -1.2676
H 1.3905 1.5578 0.9546
C 2.7248 0.3109 -1.0362
H -4.0979 0.2069 -2.8067
C 0.0415 3.5861 -0.9571
P -2.4653 0.5496 -1.0404
C -0.0719 -0.8983 2.2661
C -3.0330 0.0010 -2.7020
C -3.3390 -0.7245 -0.0355
C 2.2696 -0.7783 1.2924
C 0.1858 0.2753 -2.2470
H 1.0650 -3.0376 1.1026
H -0.5762 2.5161 2.1201
H 0.7920 0.8214 3.2463
H 2.3616 0.1025 1.9271
C 0.3880 1.4101 0.5461
H 3.3594 -1.6162 -0.3645
H -0.3232 -2.6419 0.3688
C -0.5788 1.4947 1.7390
C -0.1686 0.5140 2.8258
N 0.6546 -2.3857 0.4441
H 0.1156 1.3476 -2.3992
C 0.7691 -1.0266 0.9889
H -1.5957 1.2918 1.3970
H 0.1241 -0.2403 -3.2041
H -1.0804 -1.2511 2.0254
H -0.1043 4.4657 -1.5331
H -0.8869 0.5381 3.6466
H -4.4142 -0.5601 -0.1069
H -3.1155 -1.7376 -0.3788
H 2.6220 -1.6142 1.9054
H -2.8595 -1.0661 -2.8577
H 1.3895 -1.2452 -1.4470
C 0.3731 -0.0017 -0.0999
C 0.1791 2.5592 -0.3390
H 3.3733 0.2065 -1.9074
H 0.3276 -1.5854 3.0180
H 4.1934 -0.3105 0.4550
C -0.7923 -0.2226 -1.1297
H -2.5035 0.5612 -3.4714

Structure: C#C[C@H]1CCC[C@]2(N)CCC[C@@H]3C[C@H](P(C)C)[C@@]312